Reaction enthalpies from bond strengths (computed, gas phase, 298.15 K, bond dissociation enthalpies in kJ/mol, machine-learned potential, ±2 kJ/mol):

CSc1cscc1C(C)=O + [H][H] (hydrogen) → C (methane) + CSc1cscc1C=O; broken C-C in CSc1cscc1C(C)=O 351.7, H-H in [H][H] (hydrogen) 435.4; formed C-H in C (methane) 438.0, C-H in CSc1cscc1C=O 376.9; ΔH 787.1 - 814.9 = -27.8 kJ/mol